Conformers (computed, isolated molecules, atoms numbered as in the SMILES, hydrogens last, from a machine-learned potential, ±0.4 kJ/mol)

NC(=O)[C@H]1C[C@H](Br)[C@H]2CCCC[C@H]2[C@H]1NC(=O)c1cocn1:

conformer,shape,relative energy (kJ/mol)
1,H23-N1-C2-O3 -174°; N1-C2-C4-C5 19°; C13-C14-N15-C16 -83°; C14-N15-C16-O17 -3°; N15-C16-C18-C19 179°; hydrogen bond N15-H···O3 2.05 Å,0.0
2,H23-N1-C2-O3 -2°; N1-C2-C4-C5 173°; C13-C14-N15-C16 -148°; C14-N15-C16-O17 -6°; N15-C16-C18-C19 180°,0.7
3,H23-N1-C2-O3 -165°; N1-C2-C4-C5 -143°; C13-C14-N15-C16 -123°; C14-N15-C16-O17 -7°; N15-C16-C18-C19 178°; hydrogen bond N1-H···O17 1.98 Å,7.1

NC(=O)[C@H]1C[C@H](Br)[C@@H]2CCCC[C@H]2[C@@H]1NC(=O)c1cocn1:

conformer,shape,relative energy (kJ/mol)
1,H23-N1-C2-O3 -8°; N1-C2-C4-C5 132°; C13-C14-N15-C16 -75°; C14-N15-C16-O17 -5°; N15-C16-C18-C19 179°; C2 on C4 equatorial; Br7 on C6 axial; C9 on C8 equatorial; C12 on C13 equatorial; N15 on C14 equatorial; C6 on C8 equatorial; C14 on C13 equatorial,0.0
2,H23-N1-C2-O3 -2°; N1-C2-C4-C5 169°; C13-C14-N15-C16 161°; C14-N15-C16-O17 0°; N15-C16-C18-C19 -180°; hydrogen bond N1-H···O17 2.03 Å,15.6
3,H23-N1-C2-O3 163°; N1-C2-C4-C5 -101°; C13-C14-N15-C16 119°; C14-N15-C16-O17 8°; N15-C16-C18-C19 -178°; hydrogen bond N1-H···O17 1.99 Å,24.0
4,H23-N1-C2-O3 -11°; N1-C2-C4-C5 -64°; C13-C14-N15-C16 -62°; C14-N15-C16-O17 8°; N15-C16-C18-C19 178°; C2 on C4 equatorial; Br7 on C6 axial; C9 on C8 equatorial; C12 on C13 equatorial; N15 on C14 equatorial; C6 on C8 equatorial; C14 on C13 equatorial,25.8

CP(C)[C@H]1CCC[C@]2(F)[C@@H](P(C)C)SCC[C@]12O:

conformer,shape,relative energy (kJ/mol)
1,C1-P2-C4-C5 78°; C8-C10-P11-C12 -155°; C16-C17-O18-H43 -158°; P2 on C4 axial; F9 on C8 axial; C10 on C8 equatorial; C16 on C17 axial; O18 on C17 equatorial; C7 on C8 axial; F9 on C8 equatorial; P11 on C10 axial; O18 on C17 axial; C4 on C17 equatorial,0.0
2,C1-P2-C4-C5 134°; C8-C10-P11-C12 -157°; C16-C17-O18-H43 174°; P2 on C4 axial; F9 on C8 axial; C10 on C8 equatorial; C16 on C17 axial; O18 on C17 equatorial; C7 on C8 axial; F9 on C8 equatorial; P11 on C10 axial; O18 on C17 axial; C4 on C17 equatorial,8.2
3,C1-P2-C4-C5 68°; C8-C10-P11-C12 174°; C16-C17-O18-H43 74°,11.4
4,C1-P2-C4-C5 142°; C8-C10-P11-C12 173°; C16-C17-O18-H43 -70°,23.0
5,C1-P2-C4-C5 44°; C8-C10-P11-C12 88°; C16-C17-O18-H43 72°,23.8

CP(C)[C@H]1CCC[C@@]2(F)[C@@H](P(C)C)SCC[C@]12O:

conformer,shape,relative energy (kJ/mol)
1,C1-P2-C4-C5 65°; C8-C10-P11-C12 -153°; C16-C17-O18-H43 -179°; P2 on C4 equatorial; F9 on C8 axial; C10 on C8 equatorial; C16 on C17 equatorial; O18 on C17 axial; C7 on C8 equatorial; F9 on C8 axial; P11 on C10 axial; O18 on C17 axial; C4 on C17 equatorial,0.0
2,C1-P2-C4-C5 79°; C8-C10-P11-C12 -156°; C16-C17-O18-H43 -52°; P2 on C4 equatorial; F9 on C8 axial; C10 on C8 equatorial; C16 on C17 equatorial; O18 on C17 axial; C7 on C8 equatorial; F9 on C8 axial; P11 on C10 axial; O18 on C17 axial; C4 on C17 equatorial,1.5
3,C1-P2-C4-C5 135°; C8-C10-P11-C12 -55°; C16-C17-O18-H43 -65°; P2 on C4 equatorial; F9 on C8 axial; C10 on C8 equatorial; C16 on C17 equatorial; O18 on C17 axial; C7 on C8 equatorial; F9 on C8 axial; P11 on C10 axial; O18 on C17 axial; C4 on C17 equatorial,2.1
4,C1-P2-C4-C5 -34°; C8-C10-P11-C12 -69°; C16-C17-O18-H43 66°,13.5
5,C1-P2-C4-C5 139°; C8-C10-P11-C12 -167°; C16-C17-O18-H43 65°,22.4